A relaxed molecule: computed positions (nm); atoms in no particular order

atom x y z
C1 0.0015 0.0047 0.0558
H2 -0.2862 0.0486 -0.1442
O3 0.2350 0.0221 0.2220
H4 0.0912 -0.2729 -0.2594
H5 -0.1842 -0.0972 0.0424
C6 0.1511 0.2712 0.2508
H7 0.0702 0.2280 0.3094
H8 0.0345 -0.4146 -0.1665
S9 0.2139 0.1439 0.1404
H10 0.0283 0.2078 -0.0067
H11 0.1161 0.3557 0.1918
C12 -0.1220 -0.0332 -0.0211
C13 0.0058 -0.3207 -0.2124
C14 -0.0813 -0.1165 -0.1413
H15 0.2335 0.3014 0.3149
H16 -0.0724 -0.3359 -0.2862
H17 0.0466 -0.0728 0.1167
O18 -0.0810 -0.0757 -0.2545
O19 -0.0432 -0.2392 -0.1048
C20 -0.2117 0.0795 -0.0692
O21 -0.2078 0.1928 -0.0289
C22 0.0621 0.1229 0.0510

SMILES: COC(=O)[C@H](C=O)/C=C/[S@@](C)=O